**Conformers of C[C@H](COC(F)(F)F)N(C(=O)c1nnsn1)c1nnns1, calculated (gas phase, atoms numbered as in the SMILES, hydrogens last, machine-learned potential, ±0.4 kJ/mol)**

conformer: shape | energy above the lowest (kJ/mol)
1: C1-C2-C3-O4 176°; C2-C3-O4-C5 -98°; C3-O4-C5-F6 177°; C1-C2-N9-C10 -126°; C2-N9-C10-O11 -177° | 0.0
2: C1-C2-C3-O4 175°; C2-C3-O4-C5 173°; C3-O4-C5-F6 59°; C1-C2-N9-C10 -118°; C2-N9-C10-O11 -171° | 1.0
3: C1-C2-C3-O4 174°; C2-C3-O4-C5 175°; C3-O4-C5-F6 60°; C1-C2-N9-C10 -119°; C2-N9-C10-O11 -172° | 1.0
4: C1-C2-C3-O4 76°; C2-C3-O4-C5 99°; C3-O4-C5-F6 -56°; C1-C2-N9-C10 -111°; C2-N9-C10-O11 -179° | 3.8
5: C1-C2-C3-O4 71°; C2-C3-O4-C5 -166°; C3-O4-C5-F6 64°; C1-C2-N9-C10 -115°; C2-N9-C10-O11 169° | 4.7